# Reaction energies (computed, isolated molecules, 298.15 K, machine-learned potential, ±0.03 eV)

| reaction | type | heat of reaction (eV) | Gibbs energy of reaction (eV) |
| --- | --- | --- | --- |
| CC(=O)CCCCBr + C#N = CC(O)(C#N)CCCCBr | addition of hydrogen cyanide to the carbonyl group | -0.428 | 0.062 |
| CC(=O)CCCCBr + CO = COC(C)(O)CCCCBr | addition of methanol to the carbonyl group | -0.322 | 0.292 |
| COC1CCCCC1S + ClCl = COC1CCCCC1(S)Cl + Cl | chlorination of a saturated carbon | -1.257 | -1.212 |
| COC1CCCCC1S + ClCl = SC1CCCCC1OCCl + Cl | chlorination of a saturated carbon | -1.414 | -1.373 |
| C=Cc1nncs1 + Cl = CC(Cl)c1nncs1 | addition of hydrogen chloride to the C=C bond | -0.560 | -0.097 |
| C=Cc1nncs1 + C = C=C + Cc1nncs1 | exchange of groups with methane | 0.266 | 0.213 |
| CC(=O)C1COC(c2ccccc2)C1 + CO = COC(C)(O)C1COC(c2ccccc2)C1 | addition of methanol to the carbonyl group | -0.383 | 0.212 |
| CC(=O)C1COC(c2ccccc2)C1 + C#N = CC(O)(C#N)C1COC(c2ccccc2)C1 | addition of hydrogen cyanide to the carbonyl group | -0.483 | 0.037 |
| O=C(CF)C1CO1 + C#N = N#CC(O)(CF)C1CO1 | addition of hydrogen cyanide to the carbonyl group | -0.599 | -0.098 |
| O=C(CF)C1CO1 + CO = COC(O)(CF)C1CO1 | addition of methanol to the carbonyl group | -0.612 | -0.028 |